One bond to hydrogen stretched or pressed, calculated positions (nm) and forces (kJ/mol/nm, ±9). Atoms in the order of the SMILES, hydrogens last

| molecule | bond | relaxed length (nm) | length (nm) | force on H, away from its neighbour (kJ/mol/nm) | energy above the relaxed shape (kJ/mol) |
| --- | --- | --- | --- | --- | --- |
| CCCC(=S)OCN | N8–H18 | 0.1010 | 0.1211 | -4699 | 58.6 |
| C=CC/C=C\C=N/Br | C1–H9 | 0.1081 | 0.0994 | 3773 | 15.1 |
| CC(=O)O[C@@H](c1ccccc1)C1CC1 | C1–H15 | 0.1089 | 0.1002 | 3581 | 14.2 |
| C=C(/C=C/C#CC)[S@@](C)=O | C9–H20 | 0.1088 | 0.1197 | -2600 | 15.6 |
| C#C[C@@H]1C[C@@H]1P(C)C | C7–H14 | 0.1091 | 0.0960 | 6062 | 34.7 |
| C=C(C)[SiH2]CC#N | C1–H8 | 0.1082 | 0.1191 | -2670 | 16.1 |

CCCC(=S)OCN:

| atom | x (nm) | y (nm) | z (nm) | Fx (kJ/mol/nm) | Fy (kJ/mol/nm) | Fz (kJ/mol/nm) |
| --- | --- | --- | --- | --- | --- | --- |
| C1 | 0.2659 | -0.1107 | -0.1022 | 28 | -21 | -9 |
| C2 | 0.1260 | -0.0529 | -0.0880 | -15 | 28 | 17 |
| C3 | 0.0533 | -0.1109 | 0.0337 | 3 | 9 | -3 |
| C4 | -0.0828 | -0.0496 | 0.0479 | 8 | 64 | 24 |
| S5 | -0.2189 | -0.1156 | -0.0154 | -15 | -40 | -8 |
| O6 | -0.0752 | 0.0659 | 0.1128 | 35 | -67 | 7 |
| C7 | -0.1976 | 0.1451 | 0.1299 | -45 | -183 | -280 |
| N8 | -0.2409 | 0.2137 | 0.0145 | -1633 | -2601 | -2950 |
| H9 | 0.3165 | -0.0699 | -0.1896 | -4 | 4 | 4 |
| H10 | 0.2623 | -0.2190 | -0.1132 | -7 | -2 | -2 |
| H11 | 0.3267 | -0.0881 | -0.0146 | -7 | 7 | -1 |
| H12 | 0.1312 | 0.0557 | -0.0778 | -2 | -20 | -7 |
| H13 | 0.0670 | -0.0742 | -0.1772 | 6 | 3 | 1 |
| H14 | 0.1109 | -0.0899 | 0.1240 | -4 | -8 | -2 |
| H15 | 0.0423 | -0.2185 | 0.0222 | -2 | -3 | 1 |
| H16 | -0.1692 | 0.2150 | 0.2078 | -8 | 67 | 0 |
| H17 | -0.2748 | 0.0770 | 0.1643 | -3 | -18 | 17 |
| H18 | -0.2771 | 0.1369 | -0.0719 | 1595 | 2856 | 3381 |
| H19 | -0.1713 | 0.2769 | -0.0216 | 71 | -76 | -188 |

C=CC/C=C\C=N/Br:

| atom | x (nm) | y (nm) | z (nm) | Fx (kJ/mol/nm) | Fy (kJ/mol/nm) | Fz (kJ/mol/nm) |
| --- | --- | --- | --- | --- | --- | --- |
| C1 | -0.1767 | 0.1239 | -0.0906 | 804 | 3323 | -1161 |
| C2 | -0.0639 | 0.1856 | -0.0560 | -6 | 81 | -34 |
| C3 | 0.0432 | 0.1282 | 0.0331 | -11 | -4 | -13 |
| C4 | 0.0003 | 0.0053 | 0.1070 | 10 | -16 | -14 |
| C5 | 0.0318 | -0.1219 | 0.0777 | -16 | 21 | 0 |
| C6 | 0.1119 | -0.1600 | -0.0372 | 22 | -18 | -8 |
| N7 | 0.1560 | -0.2746 | -0.0743 | 1 | 22 | -6 |
| Br8 | 0.1141 | -0.4201 | 0.0402 | -8 | -4 | 3 |
| H9 | -0.1983 | 0.0324 | -0.0582 | -823 | -3469 | 1234 |
| H10 | -0.2482 | 0.1719 | -0.1556 | 28 | 58 | -21 |
| H11 | -0.0441 | 0.2851 | -0.0941 | 18 | 9 | 3 |
| H12 | 0.1330 | 0.1098 | -0.0261 | -7 | 3 | -1 |
| H13 | 0.0714 | 0.2042 | 0.1062 | 1 | 1 | 2 |
| H14 | -0.0641 | 0.0223 | 0.1924 | -10 | 2 | 11 |
| H15 | -0.0046 | -0.2018 | 0.1406 | 0 | 2 | -3 |
| H16 | 0.1401 | -0.0821 | -0.1078 | -5 | -7 | 10 |

CC(=O)O[C@@H](c1ccccc1)C1CC1:

| atom | x (nm) | y (nm) | z (nm) | Fx (kJ/mol/nm) | Fy (kJ/mol/nm) | Fz (kJ/mol/nm) |
| --- | --- | --- | --- | --- | --- | --- |
| C1 | -0.3352 | 0.0895 | 0.1379 | 1247 | 2766 | 1472 |
| C2 | -0.1857 | 0.0795 | 0.1391 | 51 | 78 | 36 |
| O3 | -0.1173 | 0.0651 | 0.2371 | 6 | -7 | -13 |
| O4 | -0.1362 | 0.0885 | 0.0140 | -2 | -13 | 16 |
| C5 | 0.0070 | 0.0719 | 0.0026 | -24 | 1 | -30 |
| C6 | 0.0430 | -0.0742 | 0.0075 | 22 | -17 | 14 |
| C7 | -0.0237 | -0.1662 | -0.0733 | -31 | 41 | -15 |
| C8 | 0.0123 | -0.3002 | -0.0715 | 10 | -49 | -11 |
| C9 | 0.1160 | -0.3437 | 0.0107 | -31 | 16 | -24 |
| C10 | 0.1826 | -0.2525 | 0.0915 | 33 | -4 | 28 |
| C11 | 0.1457 | -0.1183 | 0.0902 | 5 | 30 | 20 |
| C12 | 0.0475 | 0.1371 | -0.1261 | 6 | 20 | 13 |
| C13 | 0.0696 | 0.2854 | -0.1276 | 15 | -33 | -31 |
| C14 | 0.1870 | 0.1916 | -0.1357 | -11 | 24 | 4 |
| H15 | -0.3731 | 0.0078 | 0.0940 | -1357 | -2921 | -1565 |
| H16 | -0.3716 | 0.0967 | 0.2398 | 27 | 55 | 16 |
| H17 | -0.3666 | 0.1759 | 0.0798 | 36 | 45 | 44 |
| H18 | 0.0540 | 0.1233 | 0.0865 | 7 | 4 | 7 |
| H19 | -0.1047 | -0.1326 | -0.1368 | 14 | -8 | 10 |
| H20 | -0.0403 | -0.3709 | -0.1342 | 7 | 7 | 9 |
| H21 | 0.1440 | -0.4480 | 0.0120 | 6 | -20 | 1 |
| H22 | 0.2624 | -0.2857 | 0.1565 | -17 | 9 | -12 |
| H23 | 0.1959 | -0.0476 | 0.1551 | -9 | -18 | -14 |
| H24 | 0.0062 | 0.0919 | -0.2152 | -2 | 0 | 4 |
| H25 | 0.0541 | 0.3385 | -0.0348 | -1 | 4 | 2 |
| H26 | 0.0418 | 0.3397 | -0.2167 | 0 | -1 | 15 |
| H27 | 0.2501 | 0.1825 | -0.0485 | -1 | -6 | -1 |
| H28 | 0.2384 | 0.1822 | -0.2301 | -3 | -2 | 3 |

C=C(/C=C/C#CC)[S@@](C)=O:

| atom | x (nm) | y (nm) | z (nm) | Fx (kJ/mol/nm) | Fy (kJ/mol/nm) | Fz (kJ/mol/nm) |
| --- | --- | --- | --- | --- | --- | --- |
| C1 | 0.0282 | -0.2652 | 0.1568 | 12 | 16 | -1 |
| C2 | -0.0257 | -0.1656 | 0.0856 | -4 | -6 | 3 |
| C3 | 0.0354 | -0.0349 | 0.0682 | 35 | -25 | 30 |
| C4 | -0.0249 | 0.0725 | 0.0138 | -34 | 42 | -15 |
| C5 | 0.0390 | 0.1987 | -0.0002 | -19 | -35 | 10 |
| C6 | 0.0905 | 0.3073 | -0.0132 | 5 | 16 | -7 |
| C7 | 0.1532 | 0.4381 | -0.0283 | 17 | 29 | -14 |
| S8 | -0.1885 | -0.1973 | 0.0151 | 31 | 83 | -20 |
| C9 | -0.1313 | -0.2140 | -0.1549 | 1027 | 1995 | -697 |
| O10 | -0.2288 | -0.3330 | 0.0582 | 10 | -15 | -22 |
| H11 | 0.1243 | -0.2527 | 0.2046 | -7 | 2 | -2 |
| H12 | -0.0252 | -0.3585 | 0.1680 | -5 | -8 | 0 |
| H13 | 0.1372 | -0.0252 | 0.1041 | -9 | -4 | -5 |
| H14 | -0.1276 | 0.0660 | -0.0202 | 22 | 5 | 9 |
| H15 | 0.2605 | 0.4316 | -0.0112 | -15 | 1 | -4 |
| H16 | 0.1367 | 0.4773 | -0.1285 | 4 | -11 | 20 |
| H17 | 0.1116 | 0.5090 | 0.0431 | 1 | -7 | -3 |
| H18 | -0.2193 | -0.2338 | -0.2157 | 37 | 71 | -20 |
| H19 | -0.0626 | -0.2982 | -0.1582 | 55 | 53 | -24 |
| H20 | -0.0777 | -0.1130 | -0.1902 | -1162 | -2198 | 762 |

C#C[C@@H]1C[C@@H]1P(C)C:

| atom | x (nm) | y (nm) | z (nm) | Fx (kJ/mol/nm) | Fy (kJ/mol/nm) | Fz (kJ/mol/nm) |
| --- | --- | --- | --- | --- | --- | --- |
| C1 | -0.1126 | -0.3096 | 0.0294 | 18 | 18 | -14 |
| C2 | -0.0353 | -0.2360 | -0.0269 | -11 | -13 | 14 |
| C3 | 0.0558 | -0.1484 | -0.0957 | -10 | -8 | -45 |
| C4 | 0.1818 | -0.1014 | -0.0282 | 37 | -7 | 23 |
| C5 | 0.0705 | -0.0033 | -0.0528 | -9 | 43 | -9 |
| P6 | -0.0259 | 0.0590 | 0.0885 | 2 | -65 | 87 |
| C7 | 0.0505 | 0.2259 | 0.0998 | 10 | -2658 | 5175 |
| C8 | -0.1804 | 0.1029 | -0.0004 | -12 | 21 | 10 |
| H9 | -0.1799 | -0.3740 | 0.0802 | -8 | -9 | 5 |
| H10 | 0.0625 | -0.1657 | -0.2022 | -1 | 0 | 14 |
| H11 | 0.1967 | -0.1341 | 0.0737 | -1 | 4 | -9 |
| H12 | 0.2709 | -0.0944 | -0.0887 | -17 | -1 | 9 |
| H13 | 0.0851 | 0.0660 | -0.1350 | 6 | -13 | -10 |
| H14 | 0.0511 | 0.2711 | 0.0151 | 11 | 2809 | -5372 |
| H15 | 0.1529 | 0.2166 | 0.1359 | -38 | -46 | 83 |
| H16 | -0.0052 | 0.2861 | 0.1716 | 20 | -72 | 70 |
| H17 | -0.2468 | 0.1574 | 0.0667 | 13 | -8 | -11 |
| H18 | -0.2307 | 0.0113 | -0.0310 | 1 | 0 | -3 |
| H19 | -0.1609 | 0.1643 | -0.0885 | -10 | 6 | -17 |

C=C(C)[SiH2]CC#N:

| atom | x (nm) | y (nm) | z (nm) | Fx (kJ/mol/nm) | Fy (kJ/mol/nm) | Fz (kJ/mol/nm) |
| --- | --- | --- | --- | --- | --- | --- |
| C1 | 0.1053 | -0.1518 | 0.1264 | 1100 | 1185 | 1851 |
| C2 | 0.0116 | -0.0929 | 0.0510 | 35 | 101 | 89 |
| C3 | -0.0565 | -0.1661 | -0.0616 | 0 | -17 | 15 |
| Si4 | -0.0352 | 0.0826 | 0.0896 | -8 | -2 | -10 |
| C5 | 0.0267 | 0.2021 | -0.0442 | -9 | -10 | 9 |
| C6 | -0.0265 | 0.1697 | -0.1755 | 20 | 6 | 19 |
| N7 | -0.0704 | 0.1391 | -0.2781 | -19 | -7 | -23 |
| H8 | 0.1588 | -0.0951 | 0.2164 | -1199 | -1279 | -2014 |
| H9 | 0.1360 | -0.2543 | 0.1083 | 55 | 27 | 73 |
| H10 | -0.0201 | -0.2685 | -0.0689 | 1 | -9 | -6 |
| H11 | -0.1644 | -0.1687 | -0.0460 | 7 | -6 | -4 |
| H12 | -0.0400 | -0.1163 | -0.1572 | 4 | 4 | 0 |
| H13 | -0.1818 | 0.0983 | 0.0976 | 7 | 2 | -3 |
| H14 | 0.0282 | 0.1247 | 0.2160 | -1 | 2 | 5 |
| H15 | 0.1356 | 0.1983 | -0.0479 | 6 | 2 | -3 |
| H16 | -0.0023 | 0.3039 | -0.0179 | 0 | 0 | 0 |